Calculated positions (Å), a relaxed molecule. Atoms in the order of the SMILES, hydrogens last

atom x y z
C1 -0.71 2.92 -0.91
N2 -1.57 2.06 -0.12
C3 -1.14 1.98 1.26
C4 -1.83 0.81 -0.72
O5 -0.61 0.00 -0.93
C6 -0.35 -0.95 -0.03
O7 -1.05 -1.22 0.92
C8 0.92 -1.64 -0.36
C9 1.39 -2.58 0.45
C10 2.66 -3.32 0.20
F11 3.33 -2.81 -0.86
F12 3.48 -3.20 1.28
H13 -0.72 3.92 -0.48
H14 -1.09 2.98 -1.93
H15 0.32 2.57 -0.95
H16 -0.12 1.58 1.37
H17 -1.16 2.98 1.70
H18 -1.81 1.33 1.82
H19 -2.21 0.95 -1.73
H20 -2.50 0.22 -0.11
H21 1.44 -1.34 -1.25
H22 0.84 -2.86 1.34
H23 2.51 -4.38 0.02

SMILES: CN(C)COC(=O)/C=C/C(F)F